Computed conformers (gas phase, atoms numbered as in the SMILES, hydrogens last, machine-learned potential, ±0.1 kcal/mol)

**CP(C)C(=N)Cc1cccs1**

| conformer | shape | ΔE (kcal/mol) |
| --- | --- | --- |
| 1 | C1-P2-C4-N5 15°; P2-C4-C6-C7 178°; C4-C6-C7-C8 87° | 0.00 |
| 2 | C1-P2-C4-N5 125°; P2-C4-C6-C7 93°; C4-C6-C7-C8 40° | 0.41 |
| 3 | C1-P2-C4-N5 125°; P2-C4-C6-C7 -58°; C4-C6-C7-C8 -67° | 0.85 |
| 4 | C1-P2-C4-N5 -127°; P2-C4-C6-C7 -92°; C4-C6-C7-C8 -33° | 0.96 |
| 5 | C1-P2-C4-N5 -162°; P2-C4-C6-C7 73°; C4-C6-C7-C8 -121° | 1.18 |

**CP(C)CC(=N)C(F)F**

| conformer | shape | ΔE (kcal/mol) |
| --- | --- | --- |
| 1 | C1-P2-C4-C5 180°; P2-C4-C5-N6 -99°; C4-C5-C7-F8 61° | 0.00 |
| 2 | C1-P2-C4-C5 48°; P2-C4-C5-N6 75°; C4-C5-C7-F8 52° | 0.79 |
| 3 | C1-P2-C4-C5 -74°; P2-C4-C5-N6 87°; C4-C5-C7-F8 52° | 1.12 |
| 4 | C1-P2-C4-C5 163°; P2-C4-C5-N6 -115°; C4-C5-C7-F8 173° | 2.22 |
| 5 | C1-P2-C4-C5 -38°; P2-C4-C5-N6 -73°; C4-C5-C7-F8 68° | 2.28 |

19
CP(C)CC(=N)C(F)F conformer 1, 0.00 kcal/mol
C 2.20 0.69 -1.26
P 1.12 0.45 0.20
C 1.58 -1.27 0.64
C -0.47 0.09 -0.70
C -1.57 -0.17 0.27
N -1.94 -1.35 0.57
C -2.17 1.07 0.92
F -2.70 1.87 -0.05
F -3.18 0.73 1.76
H 3.23 0.76 -0.94
H 2.10 -0.13 -1.98
H 1.94 1.63 -1.75
H 1.63 -1.91 -0.24
H 0.84 -1.68 1.33
H 2.55 -1.27 1.14
H -0.35 -0.78 -1.34
H -0.70 0.96 -1.31
H -2.68 -1.33 1.26
H -1.44 1.65 1.47

19
CP(C)CC(=N)C(F)F conformer 2, 0.79 kcal/mol
C 0.50 1.46 1.31
P 0.24 -0.32 1.64
C 1.82 -0.96 0.96
C -0.97 -0.82 0.31
C -0.66 -0.40 -1.10
N 0.21 -0.89 -1.89
C -1.51 0.70 -1.69
F -1.54 1.79 -0.88
F -2.79 0.26 -1.80
H 1.26 1.81 2.00
H -0.42 2.02 1.50
H 0.82 1.66 0.28
H 2.04 -0.56 -0.03
H 1.80 -2.05 0.92
H 2.62 -0.67 1.63
H -1.01 -1.91 0.35
H -1.95 -0.46 0.61
H 0.70 -1.66 -1.44
H -1.15 1.00 -2.67

19
CP(C)CC(=N)C(F)F conformer 3, 1.12 kcal/mol
C 0.26 1.38 -1.55
P 0.91 -0.19 -0.87
C 0.32 -1.34 -2.17
C -0.44 -0.54 0.37
C -0.37 0.35 1.56
N -0.88 1.51 1.69
C 0.40 -0.15 2.77
F 1.64 -0.56 2.40
F -0.24 -1.24 3.27
H 0.84 1.65 -2.44
H 0.38 2.19 -0.83
H -0.80 1.31 -1.83
H -0.74 -1.20 -2.40
H 0.50 -2.37 -1.86
H 0.90 -1.17 -3.08
H -1.41 -0.43 -0.11
H -0.33 -1.59 0.68
H -1.41 1.76 0.85
H 0.48 0.61 3.54

19
CP(C)CC(=N)C(F)F conformer 4, 2.22 kcal/mol
C -2.64 -0.05 -0.29
P -0.91 -0.29 -0.84
C -0.52 1.45 -1.27
C -0.14 -0.41 0.85
C 1.24 -1.00 0.85
N 1.48 -2.11 1.42
C 2.29 -0.22 0.08
F 3.52 -0.75 0.28
F 2.32 1.06 0.53
H -3.25 0.21 -1.16
H -2.73 0.74 0.45
H -3.03 -0.98 0.12
H -1.07 1.72 -2.16
H -0.78 2.13 -0.46
H 0.54 1.57 -1.49
H -0.76 -1.08 1.45
H -0.13 0.58 1.32
H 2.47 -2.36 1.30
H 2.10 -0.20 -0.99